## Torsional profiles, calculated (isolated molecules, the rest relaxed at each angle, atoms numbered as in the SMILES, hydrogens last, from a machine-learned potential, ±0.4 kJ/mol)

### C/N=C(/C)c1ccc([N+](=O)[O-])cc1

C7-C8-N9-O10 angle (degrees): torsional energy (kJ/mol)
- 0: 0.1
- 60: 15.2
- 120: 15.2
- 180: 0.0
- 240: 15.2
- 300: 15.2

### CC(=O)C1=CCC[C@@H]1Br

C1-C2-C4-C5 angle (degrees): torsional energy (kJ/mol)
- 0: 0.0
- 60: 12.7
- 120: 16.9
- 180: 3.8
- 240: 20.7
- 300: 22.7